Geometry and vibrations, computed (isolated molecules, Å, at the energy minimum)

CC[C@H](Cl)C=O, C4H7ClO

13
CC[C@H](Cl)C=O C4H7ClO
C 0.328 1.263 -1.634
H -0.270 -0.244 2.213
H 0.561 -1.285 -0.556
C -0.167 -1.034 1.467
H 0.455 -1.817 1.894
H -0.516 1.431 0.309
H -0.313 1.947 -2.215
C 0.454 -0.496 0.189
H 1.457 -0.112 0.382
O 1.468 1.042 -1.948
C -0.336 0.640 -0.421
H -1.155 -1.450 1.281
Cl -1.966 0.116 -0.959

Vibrational wavenumbers, cm⁻¹: 68, 114, 192, 229, 268, 366, 397, 610, 703, 794, 877, 949, 1042, 1072, 1112, 1162, 1238, 1294, 1318, 1394, 1414, 1424, 1484, 1508, 1516, 1783, 2967, 3043, 3055, 3060, 3099, 3121, 3134
Zero-point energy: 65.5 kcal/mol
Entropy at 298.15 K (vibrations below 60 cm^-1 counted as 60): 353.5 J/(mol K)
Rotational constants (GHz): 3.216, 2.403, 1.465

Cl[C@H]1CO[C@@H](Br)C1, C4H6BrClO

13
Cl[C@H]1CO[C@@H](Br)C1 C4H6BrClO
H 1.949 1.216 0.460
C -0.067 1.016 -0.459
Br 2.227 -0.549 -1.265
H -1.932 0.337 0.441
Cl -1.780 -0.889 -1.523
C -0.285 -1.057 0.767
H 0.009 -1.926 0.178
H -0.317 1.939 0.064
O 0.876 -0.333 1.174
C -1.086 -0.075 -0.097
H -0.806 -1.372 1.665
H -0.022 1.213 -1.524
C 1.233 0.479 0.119

Vibrational wavenumbers, cm⁻¹: 28, 157, 260, 313, 340, 355, 558, 596, 751, 784, 930, 960, 968, 1002, 1050, 1091, 1130, 1188, 1248, 1253, 1293, 1301, 1332, 1350, 1399, 1482, 1514, 3069, 3072, 3130, 3156, 3163, 3174
Zero-point energy: 62.0 kcal/mol
Entropy at 298.15 K (vibrations below 60 cm^-1 counted as 60): 359.4 J/(mol K)
Rotational constants (GHz): 2.334, 0.951, 0.796

CC(=O)c1ncnnc1O[C@H]1CCO[C@@H]2CSCC[C@@H]2O1, C13H17N3O4S

38
CC(=O)c1ncnnc1O[C@H]1CCO[C@@H]2CSCC[C@@H]2O1 C13H17N3O4S
H 4.762 3.576 1.461
C -2.290 -0.538 0.821
H -0.420 -2.439 -3.203
C 0.571 -0.863 -2.094
H 5.774 2.458 0.496
N -0.029 2.019 0.773
C -1.177 -1.511 0.460
H -1.035 -0.820 -3.544
H -4.329 -0.586 1.541
H -0.687 -3.079 -0.917
H 0.792 4.326 2.894
S -4.239 -2.285 -0.077
H -2.994 -3.865 -1.303
C 4.849 2.572 1.052
O -1.778 -1.615 -1.880
C -3.544 -1.285 1.256
N 2.179 3.374 1.678
H -3.338 -1.924 2.117
C 3.692 2.288 0.139
C -2.759 -3.252 -0.435
O 1.331 0.785 -0.608
H -1.934 0.102 1.628
C -0.670 -1.473 -2.754
H 1.275 -1.629 -1.772
C 0.929 3.582 2.124
H 1.086 -0.221 -2.807
H 4.829 1.882 1.896
N -0.161 2.971 1.702
C 0.208 -0.052 -0.868
O 0.078 -0.861 0.270
C 1.172 1.751 0.297
H -2.531 0.098 -0.030
H -2.545 -3.916 0.405
H -0.677 0.565 -1.017
O 3.817 1.962 -1.018
H -0.993 -2.164 1.317
C 2.315 2.469 0.732
C -1.531 -2.403 -0.730

Vibrational wavenumbers, cm⁻¹: 22, 27, 39, 42, 88, 104, 121, 126, 131, 141, 187, 217, 247, 262, 274, 296, 307, 334, 350, 365, 389, 408, 434, 483, 514, 537, 565, 598, 630, 641, 643, 650, 685, 721, 738, 749, 811, 815, 825, 850, 896, 914, 936, 946, 966, 971, 987, 1025, 1031, 1043, 1070, 1082, 1084, 1086, 1093, 1130, 1140, 1159, 1168, 1198, 1201, 1229, 1237, 1244, 1261, 1279, 1300, 1311, 1316, 1336, 1338, 1353, 1381, 1384, 1397, 1398, 1409, 1413, 1419, 1426, 1459, 1462, 1473, 1474, 1475, 1481, 1490, 1518, 1565, 1583, 1770, 2997, 3016, 3033, 3040, 3048, 3053, 3061, 3065, 3092, 3103, 3109, 3115, 3120, 3124, 3129, 3174, 3219
Zero-point energy: 190.4 kcal/mol
Entropy at 298.15 K (vibrations below 60 cm^-1 counted as 60): 590.8 J/(mol K)
Rotational constants (GHz): 0.624, 0.157, 0.134

C1CC[C@H]2C[C@H]3CCCC[C@]23CSC1, C13H22S

36
C1CC[C@H]2C[C@H]3CCCC[C@]23CSC1 C13H22S
C -0.374 -0.669 -0.972
C -1.130 -0.652 1.470
H -0.446 -3.960 1.639
C -0.266 2.290 -0.269
H -2.337 -2.324 2.154
H -2.476 0.643 0.288
H -0.601 -1.731 -1.022
H 0.910 -2.869 -0.040
H 0.116 1.504 1.691
H 1.753 1.552 -0.405
H -0.587 3.243 0.157
C -1.558 -2.098 1.423
C 1.269 2.349 -2.319
H -0.958 2.089 -1.088
H 0.860 1.072 -4.006
C -0.410 1.207 0.779
C 1.173 2.389 -0.799
H 2.322 2.329 -2.607
H -0.523 1.280 -2.959
H 1.841 -2.990 1.424
H 1.655 3.296 -0.436
H -0.677 -0.506 2.458
C 1.264 -0.968 0.918
H -0.081 -2.733 2.833
H 2.108 -0.781 0.252
S 0.921 -0.465 -2.240
C -1.826 0.684 1.163
H 1.534 -0.598 1.911
C -0.279 -2.889 1.769
H 0.840 3.260 -2.747
H -1.263 -0.150 -1.328
C -0.014 -0.277 0.470
H -2.354 1.180 1.976
C 0.982 -2.484 0.979
H -1.948 -2.378 0.443
C 0.560 1.157 -2.961

Vibrational wavenumbers, cm⁻¹: 86, 111, 139, 184, 196, 229, 264, 270, 286, 308, 332, 384, 402, 427, 439, 484, 488, 517, 547, 612, 666, 701, 732, 768, 794, 820, 826, 836, 849, 902, 910, 928, 946, 951, 971, 991, 1010, 1037, 1045, 1075, 1078, 1096, 1108, 1128, 1130, 1146, 1163, 1190, 1195, 1204, 1224, 1231, 1252, 1269, 1272, 1279, 1290, 1303, 1310, 1323, 1329, 1342, 1348, 1364, 1373, 1379, 1383, 1390, 1406, 1446, 1461, 1468, 1488, 1491, 1495, 1501, 1505, 1507, 1514, 1517, 2989, 3017, 3019, 3025, 3028, 3035, 3039, 3040, 3042, 3054, 3056, 3068, 3070, 3071, 3074, 3075, 3082, 3086, 3089, 3106, 3114, 3123
Zero-point energy: 206.8 kcal/mol
Entropy at 298.15 K (vibrations below 60 cm^-1 counted as 60): 452.9 J/(mol K)
Rotational constants (GHz): 1.044, 0.489, 0.403